Vibrations of CCO[C@@H]1C[C@H]([C@H](C)c2ccnc(CC(=O)c3nnno3)n2)N1, C14H18N6O3, computed (isolated molecules, harmonic)

Frequencies (harmonic, cm-1): 13, 26, 29, 45, 51, 64, 83, 89, 102, 124, 148, 178, 189, 200, 205, 220, 221, 253, 284, 287, 341, 361, 369, 389, 430, 437, 467, 477, 507, 534, 616, 624, 654, 679, 690, 697, 718, 764, 784, 809, 816, 828, 854, 866, 912, 926, 944, 959, 973, 983, 1010, 1012, 1014, 1028, 1034, 1052, 1063, 1075, 1108, 1115, 1122, 1125, 1132, 1157, 1176, 1192, 1193, 1210, 1232, 1238, 1255, 1272, 1291, 1300, 1310, 1335, 1343, 1351, 1362, 1387, 1402, 1407, 1415, 1416, 1418, 1431, 1446, 1456, 1472, 1487, 1492, 1501, 1508, 1510, 1536, 1559, 1604, 1628, 1788, 2998, 3019, 3034, 3038, 3040, 3050, 3071, 3079, 3082, 3115, 3121, 3130, 3131, 3135, 3148, 3180, 3212, 3535
Zero-point energy: 857 kJ/mol
Entropy at 298.15 K (vibrations below 60 cm^-1 counted as 60): 641.7 J/(mol K)
Rotational constants (GHz): 0.299, 0.262, 0.168